## Conformers of CC#C/C=C(\C)COC (computed, gas phase, atoms numbered as in the SMILES, hydrogens last, ±0.004 eV)

| conformer | shape | ΔE (eV) |
| --- | --- | --- |
| 1 | C4-C5-C7-O8 -126°; C5-C7-O8-C9 68° | 0.000 |
| 2 | C4-C5-C7-O8 125°; C5-C7-O8-C9 -67° | 0.000 |
| 3 | C4-C5-C7-O8 0°; C5-C7-O8-C9 -180° | 0.022 |
| 4 | C4-C5-C7-O8 125°; C5-C7-O8-C9 177° | 0.025 |